Dissociation curves of Sc1ccno1 and OC=O, S···O (computed, isolated molecules, molecules kept rigid in the shapes that they have in contact, zero with the same shapes far apart, ±0.4 kJ/mol)

distance (Å)  energy (kJ/mol)
2.97          -12.9
3.17          -34.0
3.37          -38.4
3.57          -36.0
3.77          -31.2
4.07          -23.8
4.37          -17.8
4.87          -11.0
5.37          -7.1
6.37          -3.4
7.37          -1.8
9.37          -0.7